**Reaction energies (computed, isolated molecules, 298.15 K, machine-learned potential, ±4 kJ/mol)**

| reaction | reaction enthalpy (kJ/mol) | ΔG (kJ/mol) |
| --- | --- | --- |
| CSCNS(=O)(=O)c1cccc(C(F)(F)F)c1 + ClCl -> CSC(Cl)NS(=O)(=O)c1cccc(C(F)(F)F)c1 + Cl | -112.0 | -108.8 |
| CSCNS(=O)(=O)c1cccc(C)c1 + ClCl -> CSC(Cl)NS(=O)(=O)c1cccc(C)c1 + Cl | -122.4 | -118.6 |
| CSCNS(=O)(=O)c1cccc(CO)c1 + OO -> CS(=O)CNS(=O)(=O)c1cccc(CO)c1 + O | -219.3 | -206.6 |